Tautomeric equilibria (calculated, isolated molecules, 298.15 K, machine-learned potential, ±0.8 kcal/mol)

tautomer A	tautomer B	ΔH (A to B) (kcal/mol)	ΔG (A to B) (kcal/mol)
CSc1ccc2c(c1)NC(=Cc1ccccc1)N2	CSc1ccc2nc(Cc3ccccc3)[nH]c2c1	-16.4	-15.7
CSc1ccc2[nH]c(Cc3ccccc3)nc2c1	CSc1ccc2nc(Cc3ccccc3)[nH]c2c1	-0.4	-0.2
CSc1ccc2[nH]c(Cl)nc2c1	CSc1ccc2nc(Cl)[nH]c2c1	0.5	0.2